**Isomers, computed (gas phase, 298.15 K, ±1 kJ/mol)**

C7H9BrO3

| isomer | relative enthalpy (kJ/mol) |
| --- | --- |
| C=C(CO/C=C/Br)C(=O)OC | 0.7 |
| C=C(CO/C=C\Br)C(=O)OC | 0.0 |

C2H5NO2S

| isomer | relative enthalpy (kJ/mol) |
| --- | --- |
| CSCON=O | 314.6 |
| CSC[N+](=O)[O-] | 314.5 |
| O=[N+]([O-])CCS | 299.2 |
| O=C(CS)NO | 162.0 |
| O=C(O)CNS | 43.8 |
| N[C@H](S)C(=O)O | 0.0 |